## Calculated conformers of CS/C=C\C(=O)CC(=O)O (gas phase, atoms numbered as in the SMILES, hydrogens last, ±0.004 eV)

conformer	shape	ΔE (eV)
1	C1-S2-C3-C4 -179°; C3-C4-C5-O6 180°; C4-C5-C7-C8 180°; C5-C7-C8-O9 -180°; C7-C8-O10-H18 0°; hydrogen bond O10-H···O6 1.69 Å	0.000
2	C1-S2-C3-C4 -179°; C3-C4-C5-O6 -180°; C4-C5-C7-C8 179°; C5-C7-C8-O9 -96°; C7-C8-O10-H18 -176°	0.063
3	C1-S2-C3-C4 173°; C3-C4-C5-O6 174°; C4-C5-C7-C8 -72°; C5-C7-C8-O9 -7°; C7-C8-O10-H18 179°	0.076